# Proton affinities of O=C1CC(CO)CN1O, computed (isolated molecules, 298.15 K, from a machine-learned potential, ±2 kJ/mol)

{"ion_formed": "OCC1CC(=[OH+])N(O)C1", "atom": "O", "proton_affinity_kj_per_mol": 904}
{"ion_formed": "O=C1CC(CO)CN1[OH2+]", "atom": "O", "proton_affinity_kj_per_mol": 795}
{"ion_formed": "O=C1CC(C[OH2+])CN1O", "atom": "O", "proton_affinity_kj_per_mol": 791}